# Computed isomers (isolated molecules, 298.15 K)

## C9H14N2O (±0.5 kcal/mol)

isomer: relative enthalpy (kcal/mol)
CCc1cc(C(C)C)nc(O)n1: 0.0
CC(C)(C)c1ncc(CO)cn1: 19.4
COc1ncc(C(C)(C)C)cn1: 19.8
COc1cnc(C(C)(C)C)nc1: 27.3
Cc1cc(CO)nc(C(C)C)n1: 10.4
CC(C)(C)c1ccnc(CO)n1: 13.9
CC(C)(C)c1cnc(CO)nc1: 17.6
COc1ccnc(C(C)(C)C)n1: 14.6

## C6H9N2OP (±0.2 kcal/mol)

CP(C)[C@H]1NC(=O)[C@@H]1C#N: 0.0
CP(C)[C@H]1NC(=O)[C@H]1C#N: 0.3

## C11H9NO (±0.6 kcal/mol)

C#Cc1ccc2cc(CN)oc2c1: 39.1
CCc1ccc2cc(C#N)oc2c1: 6.4
CCc1cc2ccc(C#N)cc2o1: 0.0
C#Cc1cc2ccc(CN)cc2o1: 42.5